**Enthalpies of isomers, calculated (gas phase, 298.15 K, from a machine-learned potential, ±1.1 kJ/mol)**

C10H9Cl

isomer	ΔH relative to the lowest isomer listed (kJ/mol)
CC#Cc1ccc(CCl)cc1	0.0
C#CCc1ccc(CCl)cc1	29.6

C11H15NO2S3

isomer	ΔH relative to the lowest isomer listed (kJ/mol)
O=S(=O)(N[C@H]1C[C@H]2CCSC[C@H]21)c1ccsc1	0.0
O=S(=O)(N[C@H]1C[C@@H]2CCSC[C@@H]21)c1ccsc1	1.6
O=S(=O)(N[C@H]1C[C@H]2CCSC[C@@H]21)c1ccsc1	7.5
O=S(=O)(N[C@H]1C[C@@H]2CCSC[C@H]21)c1ccsc1	22.2

C10H11NO3S

isomer	ΔH relative to the lowest isomer listed (kJ/mol)
CC(=O)C/C=N\OC(=O)Cc1cccs1	0.0
CC(=O)C/C=N/OC(=O)Cc1cccs1	3.5